# Proton affinities, calculated (gas phase, 298.15 K, ±0.6 kcal/mol)

## C=CCOC(=O)c1cccc(CN)c1

ion formed: atom | proton affinity (kcal/mol)
C=CCOC(=O)c1cccc(C[NH3+])c1: N | 220.1
C=CCOC(=[OH+])c1cccc(CN)c1: O | 209.6
C=CC[OH+]C(=O)c1cccc(CN)c1: O | 189.1

## CSC1CCC(Br)C(C(=O)O)C1

C[SH+]C1CCC(Br)C(C(=O)O)C1: S | 205.0
CSC1CCC(Br)C(C(O)=[OH+])C1: O | 197.8